# Bond lengths and angles (calculated, gas phase, atoms numbered as in the SMILES, hydrogens last)

## C=C[C@@H](O/C=C\c1ccc(OC)cc1)[S@@](C)=O

| bond | length (Å) |
| --- | --- |
| C1=C2 | 1.331 |
| C2-C3 | 1.485 |
| C3-O4 | 1.401 |
| O4-C5 | 1.370 |
| C5=C6 | 1.337 |
| C6-C7 | 1.461 |
| C7:C8 | 1.397 |
| C8:C9 | 1.394 |
| C9:C10 | 1.392 |
| C10-O11 | 1.358 |
| O11-C12 | 1.414 |
| C10:C13 | 1.396 |
| C13:C14 | 1.381 |
| C3-S15 | 1.863 |
| S15-C16 | 1.792 |
| S15=O17 | 1.484 |
| C14:C7 | 1.404 |
| C1-H18 | 1.080 |
| C1-H19 | 1.080 |
| C2-H20 | 1.082 |
| C3-H21 | 1.096 |
| C5-H22 | 1.083 |
| C6-H23 | 1.082 |
| C8-H24 | 1.078 |
| C9-H25 | 1.079 |
| C12-H26 | 1.085 |
| C12-H27 | 1.091 |
| C12-H28 | 1.091 |
| C13-H29 | 1.080 |
| C14-H30 | 1.082 |
| C16-H31 | 1.087 |
| C16-H32 | 1.089 |
| C16-H33 | 1.087 |

| angle | value (degrees) |
| --- | --- |
| C1-C2-C3 | 124.0 |
| C2-C3-O4 | 111.6 |
| C2-C3-S15 | 110.8 |
| O4-C3-S15 | 109.4 |
| C3-O4-C5 | 115.1 |
| O4-C5-C6 | 123.0 |
| C5-C6-C7 | 129.6 |
| C6-C7-C8 | 124.6 |
| C6-C7-C14 | 118.0 |
| C8-C7-C14 | 117.4 |
| C7-C8-C9 | 121.4 |
| C8-C9-C10 | 120.0 |
| C9-C10-O11 | 124.6 |
| C9-C10-C13 | 119.5 |

## FC/N=C/CC1CC1

| bond | length (Å) |
| --- | --- |
| F1-C2 | 1.391 |
| C2-N3 | 1.422 |
| N3=C4 | 1.269 |
| C4-C5 | 1.495 |
| C5-C6 | 1.509 |
| C6-C7 | 1.503 |
| C7-C8 | 1.505 |
| C8-C6 | 1.500 |
| C2-H9 | 1.088 |
| C2-H10 | 1.089 |
| C4-H11 | 1.091 |
| C5-H12 | 1.094 |
| C5-H13 | 1.089 |
| C6-H14 | 1.082 |
| C7-H15 | 1.079 |
| C7-H16 | 1.080 |
| C8-H17 | 1.079 |
| C8-H18 | 1.080 |

| angle | value (degrees) |
| --- | --- |
| F1-C2-N3 | 114.8 |
| C2-N3-C4 | 119.5 |
| N3-C4-C5 | 121.2 |
| C4-C5-C6 | 111.2 |
| C5-C6-C7 | 119.2 |
| C5-C6-C8 | 119.6 |
| C7-C6-C8 | 60.2 |
| C6-C7-C8 | 59.8 |
| C7-C8-C6 | 60.0 |

## FC/N=C\CC1CC1

| bond | length (Å) |
| --- | --- |
| F1-C2 | 1.396 |
| C2-N3 | 1.414 |
| N3=C4 | 1.270 |
| C4-C5 | 1.514 |
| C5-C6 | 1.505 |
| C6-C7 | 1.499 |
| C7-C8 | 1.506 |
| C8-C6 | 1.503 |
| C2-H9 | 1.089 |
| C2-H10 | 1.089 |
| C4-H11 | 1.090 |
| C5-H12 | 1.091 |
| C5-H13 | 1.090 |
| C6-H14 | 1.083 |
| C7-H15 | 1.080 |
| C7-H16 | 1.079 |
| C8-H17 | 1.079 |
| C8-H18 | 1.080 |

| angle | value (degrees) |
| --- | --- |
| F1-C2-N3 | 116.5 |
| C2-N3-C4 | 125.2 |
| N3-C4-C5 | 130.6 |
| C4-C5-C6 | 111.1 |
| C5-C6-C7 | 119.2 |
| C5-C6-C8 | 118.8 |
| C7-C6-C8 | 60.2 |
| C6-C7-C8 | 60.0 |
| C7-C8-C6 | 59.8 |

## O=C(Nc1cnnc2c1CCCO2)n1ncnn1

| bond | length (Å) |
| --- | --- |
| O1=C2 | 1.193 |
| C2-N3 | 1.355 |
| N3-C4 | 1.400 |
| C4:C5 | 1.399 |
| C5:N6 | 1.328 |
| N6:N7 | 1.326 |
| N7:C8 | 1.327 |
| C8:C9 | 1.401 |
| C9-C10 | 1.506 |
| C10-C11 | 1.523 |
| C11-C12 | 1.512 |
| C12-O13 | 1.427 |
| C2-N14 | 1.454 |
| N14:N15 | 1.324 |
| N15:C16 | 1.320 |
| C16:N17 | 1.358 |
| N17:N18 | 1.298 |
| C9:C4 | 1.386 |
| N18:N14 | 1.334 |
| O13-C8 | 1.348 |
| N3-H19 | 1.009 |
| C5-H20 | 1.076 |
| C10-H21 | 1.094 |
| C10-H22 | 1.093 |
| C11-H23 | 1.090 |
| C11-H24 | 1.089 |
| C12-H25 | 1.094 |
| C12-H26 | 1.086 |
| C16-H27 | 1.074 |

| angle | value (degrees) |
| --- | --- |
| O1-C2-N3 | 129.7 |
| O1-C2-N14 | 120.5 |
| N3-C2-N14 | 109.7 |
| C2-N3-C4 | 126.6 |
| N3-C4-C5 | 123.7 |
| N3-C4-C9 | 117.8 |
| C5-C4-C9 | 118.5 |
| C4-C5-N6 | 122.0 |
| C5-N6-N7 | 120.7 |
| N6-N7-C8 | 119.1 |
| N7-C8-C9 | 124.6 |
| N7-C8-O13 | 113.2 |
| C9-C8-O13 | 122.2 |
| C8-C9-C10 | 121.8 |

## CCO[C@@]1([C@@H](O)CO)N[C@@H]([N+](=O)[O-])C[C@@H]1NN

| bond | length (Å) |
| --- | --- |
| C1-C2 | 1.509 |
| C2-O3 | 1.429 |
| O3-C4 | 1.424 |
| C4-C5 | 1.540 |
| C5-O6 | 1.422 |
| C5-C7 | 1.515 |
| C7-O8 | 1.420 |
| C4-N9 | 1.448 |
| N9-C10 | 1.427 |
| C10-N11 | 1.532 |
| N11=O12 | 1.222 |
| N11-O13 | 1.220 |
| C10-C14 | 1.525 |
| C14-C15 | 1.525 |
| C15-N16 | 1.453 |
| N16-N17 | 1.428 |
| C15-C4 | 1.537 |
| C1-H18 | 1.089 |
| C1-H19 | 1.089 |
| C1-H20 | 1.089 |
| C2-H21 | 1.091 |
| C2-H22 | 1.091 |
| C5-H23 | 1.094 |
| O6-H24 | 0.963 |
| C7-H25 | 1.085 |
| C7-H26 | 1.092 |
| O8-H27 | 0.960 |
| N9-H28 | 1.008 |
| C10-H29 | 1.084 |
| C14-H30 | 1.087 |
| C14-H31 | 1.089 |
| C15-H32 | 1.097 |
| N16-H33 | 1.013 |
| N17-H34 | 1.018 |
| N17-H35 | 1.010 |

| angle | value (degrees) |
| --- | --- |
| C1-C2-O3 | 107.3 |
| C2-O3-C4 | 116.6 |
| O3-C4-C5 | 101.4 |
| O3-C4-N9 | 112.1 |
| O3-C4-C15 | 111.7 |
| C5-C4-N9 | 112.7 |
| C5-C4-C15 | 115.9 |
| N9-C4-C15 | 103.3 |
| C4-C5-O6 | 107.8 |
| C4-C5-C7 | 117.9 |
| O6-C5-C7 | 106.0 |
| C5-C7-O8 | 113.5 |
| C4-N9-C10 | 111.8 |
| N9-C10-N11 | 108.3 |

## CCO[C@@]1([C@@H](O)CO)N[C@@H]([N+](=O)[O-])C[C@H]1NN

| bond | length (Å) |
| --- | --- |
| C1-C2 | 1.508 |
| C2-O3 | 1.430 |
| O3-C4 | 1.415 |
| C4-C5 | 1.538 |
| C5-O6 | 1.415 |
| C5-C7 | 1.522 |
| C7-O8 | 1.414 |
| C4-N9 | 1.452 |
| N9-C10 | 1.424 |
| C10-N11 | 1.530 |
| N11=O12 | 1.223 |
| N11-O13 | 1.215 |
| C10-C14 | 1.532 |
| C14-C15 | 1.532 |
| C15-N16 | 1.462 |
| N16-N17 | 1.427 |
| C15-C4 | 1.542 |
| C1-H18 | 1.089 |
| C1-H19 | 1.089 |
| C1-H20 | 1.088 |
| C2-H21 | 1.094 |
| C2-H22 | 1.089 |
| C5-H23 | 1.093 |
| O6-H24 | 0.966 |
| C7-H25 | 1.091 |
| C7-H26 | 1.089 |
| O8-H27 | 0.977 |
| N9-H28 | 1.008 |
| C10-H29 | 1.086 |
| C14-H30 | 1.086 |
| C14-H31 | 1.089 |
| C15-H32 | 1.092 |
| N16-H33 | 1.011 |
| N17-H34 | 1.016 |
| N17-H35 | 1.011 |

| angle | value (degrees) |
| --- | --- |
| C1-C2-O3 | 107.5 |
| C2-O3-C4 | 116.4 |
| O3-C4-C5 | 111.1 |
| O3-C4-N9 | 111.2 |
| O3-C4-C15 | 106.0 |
| C5-C4-N9 | 108.3 |
| C5-C4-C15 | 117.1 |
| N9-C4-C15 | 102.8 |
| C4-C5-O6 | 110.2 |
| C4-C5-C7 | 114.2 |
| O6-C5-C7 | 109.8 |
| C5-C7-O8 | 110.5 |
| C4-N9-C10 | 110.6 |
| N9-C10-N11 | 112.1 |